## Enthalpies of isomers (calculated, isolated molecules, 298.15 K)

### C8H15NO2 (±0.9 kJ/mol)

isomer: relative enthalpy (kJ/mol)
CC(C)CC(=O)/N=C/CCO: 0
CC(C)CC(=O)/N=C\CCO: 5

### C10H6F3NO (±3 kJ/mol)

FC(F)(F)Oc1ccc2ccccc2n1: 0
O=Cc1cc2cccc(C(F)(F)F)c2[nH]1: 16
N#Cc1cccc(C(=O)CC(F)(F)F)c1: 53
FC(F)(F)c1nc(-c2ccccc2)co1: 83
Fc1ccc(-c2cc(C(F)F)on2)cc1: 217

### C7H9ClN2 (±0.8 kJ/mol)

C=C[C@@H](C#N)N/C=C/CCl: 0
C=C[C@@H](C#N)N/C=C\CCl: 3